## Bond lengths and angles, calculated (isolated molecules, atoms numbered as in the SMILES, hydrogens last)

### C#CCCC(=N)OCC(=O)O

{"bond": "C1#C2", "length_angstrom": 1.205}
{"bond": "C2-C3", "length_angstrom": 1.461}
{"bond": "C3-C4", "length_angstrom": 1.538}
{"bond": "C4-C5", "length_angstrom": 1.498}
{"bond": "C5=N6", "length_angstrom": 1.265}
{"bond": "C5-O7", "length_angstrom": 1.358}
{"bond": "O7-C8", "length_angstrom": 1.409}
{"bond": "C8-C9", "length_angstrom": 1.512}
{"bond": "C9=O10", "length_angstrom": 1.199}
{"bond": "C9-O11", "length_angstrom": 1.345}

{"angle": "C1-C2-C3", "value_degrees": 178.1}
{"angle": "C2-C3-C4", "value_degrees": 111.9}
{"angle": "C3-C4-C5", "value_degrees": 110.2}
{"angle": "C4-C5-N6", "value_degrees": 129.0}
{"angle": "C4-C5-O7", "value_degrees": 110.2}
{"angle": "N6-C5-O7", "value_degrees": 120.7}
{"angle": "C5-O7-C8", "value_degrees": 114.8}
{"angle": "O7-C8-C9", "value_degrees": 110.5}
{"angle": "C8-C9-O10", "value_degrees": 125.7}
{"angle": "C8-C9-O11", "value_degrees": 110.3}
{"angle": "O10-C9-O11", "value_degrees": 124.0}

### N#Cc1ccc([C@H](Br)CCBr)cc1

{"bond": "N1#C2", "length_angstrom": 1.158}
{"bond": "C2-C3", "length_angstrom": 1.434}
{"bond": "C3:C4", "length_angstrom": 1.398}
{"bond": "C4:C5", "length_angstrom": 1.384}
{"bond": "C5:C6", "length_angstrom": 1.397}
{"bond": "C6-C7", "length_angstrom": 1.499}
{"bond": "C7-Br8", "length_angstrom": 1.960}
{"bond": "C7-C9", "length_angstrom": 1.523}
{"bond": "C9-C10", "length_angstrom": 1.515}
{"bond": "C10-Br11", "length_angstrom": 1.949}
{"bond": "C6:C12", "length_angstrom": 1.393}
{"bond": "C12:C13", "length_angstrom": 1.389}
{"bond": "C13:C3", "length_angstrom": 1.394}

{"angle": "N1-C2-C3", "value_degrees": 179.8}
{"angle": "C2-C3-C4", "value_degrees": 119.9}
{"angle": "C2-C3-C13", "value_degrees": 119.9}
{"angle": "C4-C3-C13", "value_degrees": 120.2}
{"angle": "C3-C4-C5", "value_degrees": 119.7}
{"angle": "C4-C5-C6", "value_degrees": 120.6}
{"angle": "C5-C6-C7", "value_degrees": 121.2}
{"angle": "C5-C6-C12", "value_degrees": 119.3}
{"angle": "C7-C6-C12", "value_degrees": 119.4}
{"angle": "C6-C7-Br8", "value_degrees": 110.2}
{"angle": "C6-C7-C9", "value_degrees": 113.7}
{"angle": "Br8-C7-C9", "value_degrees": 108.3}
{"angle": "C7-C9-C10", "value_degrees": 112.9}
{"angle": "C9-C10-Br11", "value_degrees": 112.0}